Computed vibrations of NCc1ccc2c(Br)nc(C(N)=O)nc2c1, C10H9BrN4O (isolated molecules, harmonic)

Vibrational wavenumbers, cm⁻¹: 40, 45, 68, 86, 128, 135, 157, 209, 247, 262, 282, 289, 307, 318, 369, 433, 444, 506, 555, 562, 591, 613, 638, 666, 677, 709, 767, 788, 822, 839, 853, 861, 920, 964, 991, 994, 998, 1077, 1101, 1156, 1168, 1182, 1214, 1265, 1298, 1314, 1327, 1374, 1396, 1409, 1434, 1484, 1510, 1522, 1592, 1598, 1618, 1662, 1672, 1786, 3009, 3063, 3196, 3201, 3216, 3507, 3596, 3602, 3748
Zero-point energy: 116.4 kcal/mol
Entropy at 298.15 K (vibrations below 60 cm^-1 counted as 60): 510.7 J/(mol K)
Rotational constants (GHz): 0.477, 0.286, 0.181